# Electron affinities of radicals, computed (gas phase, 298.15 K, from a machine-learned potential, ±1.9 kJ/mol)

| radical | anion | electron affinity (kJ/mol) |
| --- | --- | --- |
| COC(=O)[CH]C(=S)C(=O)OC | COC(=O)[CH-]C(=S)C(=O)OC | 303 |
| COC(=O)[CH]C(=S)S | COC(=O)[CH-]C(=S)S | 298 |
| COC(=O)CC([S])=S | COC(=O)CC(=S)[S-] | 289 |
| COC(=O)[CH]C=S | COC(=O)[CH-]C=S | 277 |
| COC(=S)[CH]C(N)=O | COC(=S)[CH-]C(N)=O | 286 |
| COC(=S)CC([NH])=O | COC(=S)CC([NH-])=O | 303 |
| COC(=S)CCC[O] | COC(=S)CCC[O-] | 217 |